Distorted molecules, calculated positions (Å) and forces (eV/Å, ±0.009). Atoms in the order of the SMILES, hydrogens last

COC/C(=N\O)c1ccc(C#N)cc1:

Energy above the relaxed shape: 3.054 eV

Positions:
C1 1.082 -3.017 -0.335
O2 -0.117 -2.530 0.457
C3 -1.080 -1.864 -0.295
C4 -0.407 -0.627 -1.019
N5 -0.104 -0.502 -2.232
O6 -0.277 -1.610 -2.949
C7 -0.242 0.526 -0.089
C8 -0.074 1.753 -0.599
C9 0.100 2.957 0.141
C10 0.084 2.776 1.436
C11 0.278 3.874 2.328
N12 0.371 4.945 2.982
C13 -0.160 1.483 2.076
C14 -0.383 0.440 1.209
H15 1.617 -2.351 -0.859
H16 0.659 -3.851 -0.967
H17 1.744 -3.548 0.443
H18 -1.829 -1.610 0.191
H19 -1.254 -2.545 -1.169
H20 0.059 -1.428 -3.765
H21 0.030 1.860 -1.750
H22 0.337 3.886 -0.302
H23 -0.165 1.472 3.161
H24 -0.471 -0.501 1.761

Forces:
C1 -3.465 -4.673 3.770
O2 2.441 -0.268 0.510
C3 8.695 -2.655 -8.482
C4 -1.758 -0.426 3.337
N5 1.060 1.605 0.030
O6 -1.818 -2.680 2.064
C7 -0.272 -0.537 -4.479
C8 1.199 3.868 -4.342
C9 -0.103 -2.423 -3.426
C10 -0.309 -1.402 5.831
C11 0.552 7.513 4.108
N12 -0.503 -6.940 -4.017
C13 0.163 2.705 -1.696
C14 0.220 -2.037 6.781
H15 1.435 2.843 -1.772
H16 0.624 1.004 0.205
H17 -1.063 1.101 -1.093
H18 -6.707 2.096 4.660
H19 -0.992 0.494 0.770
H20 1.323 0.910 -3.317
H21 -0.315 -0.315 2.105
H22 -0.036 0.709 -0.525
H23 -0.104 -0.432 -0.307
H24 -0.270 -0.060 -0.718

N[C@@](O)(C=O)CC(=O)O:

Energy above the relaxed shape: 0.446 eV

Positions:
N1 -0.399 0.964 1.367
C2 -0.644 0.224 0.159
O3 -1.125 -1.083 0.365
C4 -1.683 1.014 -0.628
O5 -2.732 0.528 -0.969
C6 0.634 0.156 -0.685
C7 1.670 -0.711 -0.019
O8 2.097 -0.566 1.227
O9 2.144 -1.658 -0.843
H10 0.429 0.603 1.826
H11 -1.183 0.852 1.996
H12 -2.002 -1.120 -0.040
H13 -1.420 2.060 -0.845
H14 0.402 -0.251 -1.666
H15 1.055 1.156 -0.796
H16 2.797 -2.158 -0.336

Forces:
N1 -0.033 0.017 -0.044
C2 -0.043 0.008 0.089
O3 0.021 0.003 -0.019
C4 0.019 0.047 -0.023
O5 -0.017 -0.018 0.002
C6 0.163 -0.030 0.322
C7 1.903 0.365 4.965
O8 -2.012 -0.790 -6.111
O9 -0.136 0.510 0.739
H10 0.068 -0.033 -0.007
H11 -0.017 -0.002 -0.001
H12 -0.011 -0.003 -0.009
H13 -0.003 -0.011 0.005
H14 0.049 -0.044 0.027
H15 0.001 0.010 0.013
H16 0.048 -0.031 0.050